Calculated tautomeric equilibria (gas phase, 298.15 K, ±1.5 kJ/mol)

| tautomer A | tautomer B | ΔH (A to B) (kJ/mol) | ΔG (A to B) (kJ/mol) |
| --- | --- | --- | --- |
| CC(C)(Br)CC(=N)O | CC(C)(Br)CC(N)=O | -51.6 | -52.2 |
| CC(C)(Br)C=C(N)O | CC(C)(Br)CC(N)=O | -87.4 | -88.3 |